**Calculated electron affinities of radicals (gas phase, 298.15 K, ±2 kJ/mol)**

| radical | anion | electron affinity (kJ/mol) |
| --- | --- | --- |
| N#C[CH]CN=C=O | N#C[CH-]CN=C=O | 210.4 |
| [NH]c1cc(C(N)=O)on1 | [NH-]c1cc(C(N)=O)on1 | 222.7 |
| COC(C)([O])C1CCC1 | COC(C)([O-])C1CCC1 | 241.2 |
| [NH]C(=O)c1cc(N)no1 | [NH-]C(=O)c1cc(N)no1 | 323.4 |